Geometry, computed (isolated molecules, Å, at the energy minimum)

24
C11H7N5S
N 1.106 1.002 3.612
H 1.309 -0.840 6.262
C 0.161 -2.144 -2.182
H -0.928 3.118 -0.015
H -0.974 -0.101 -4.662
N -1.208 2.626 -1.988
N 0.352 -0.148 1.643
N 1.375 0.766 4.929
H -0.165 1.849 1.690
C 0.683 -0.065 2.992
H 0.499 -3.159 -2.027
C 0.130 -1.277 -1.119
C -0.393 1.066 -0.317
C -0.236 -1.737 -3.476
S 0.609 -1.476 3.981
N -1.140 1.719 -2.916
C 1.157 -0.473 5.261
C -0.843 2.305 -0.723
C -0.054 0.940 1.098
H -0.200 -2.443 -4.293
C -0.663 -0.455 -3.690
C -0.308 0.057 -1.312
C -0.704 0.461 -2.611
H 0.435 -1.591 -0.135

Structure: C(=N\c1nncs1)/c1cnnc2ccccc12

31
C7H13N5O4S2
H 3.148 1.219 1.208
O -0.146 -3.538 0.087
N -1.755 -2.099 -3.496
H -1.065 -3.732 -2.445
C -1.483 -1.970 -1.342
H -0.606 3.132 -1.373
C 1.081 0.226 -0.424
O -2.328 -2.706 0.961
N -1.382 -2.777 -2.403
O -0.985 1.395 1.648
H 1.995 1.946 2.317
H 1.731 2.324 -0.344
S -1.087 -2.489 0.310
H 2.497 -0.791 2.286
O 0.062 3.618 1.353
N -1.907 -0.795 -1.747
S -0.268 2.332 0.814
C 1.004 -0.842 0.686
C 1.660 -0.196 1.929
C 2.103 1.216 1.517
H 0.233 0.188 -1.104
N -0.361 -1.263 1.014
H -0.981 -0.528 1.347
H 0.925 -0.147 2.729
N -2.066 -0.912 -3.095
H 1.981 0.052 -1.015
C 1.259 1.568 0.284
C -1.202 2.564 -0.663
H 1.528 -1.745 0.383
H -1.515 1.603 -1.065
H -2.069 3.146 -0.357

Structure: CS(=O)(=O)[C@H]1CC[C@@H](NS(=O)(=O)c2nnn[nH]2)C1

21
C9H7F3O2
C -0.834 2.000 0.762
C -0.285 0.879 0.293
C 0.080 -3.299 -0.601
C 1.325 -1.525 -0.933
H 1.395 -4.755 -1.530
H 1.481 1.882 -0.424
C 1.009 0.909 -0.354
O 0.143 -1.955 -0.400
H -0.803 -3.786 -0.232
C 1.999 -2.587 -1.464
H -0.378 2.978 0.701
C 1.187 -3.740 -1.246
H 2.958 -2.541 -1.948
F -3.728 2.899 2.376
C 1.688 -0.132 -0.876
H 2.650 0.072 -1.327
O -2.076 1.947 1.373
H -0.817 -0.054 0.399
F -1.749 3.667 2.746
C -2.551 3.120 1.830
F -2.693 4.021 0.855

Structure: FC(F)(F)O/C=C/C=C\c1ccco1

21
C9H7F3O2
C -0.198 0.320 -0.950
H 2.021 0.711 3.561
C -0.563 -0.793 -0.100
H -0.628 0.323 -1.942
F -3.175 -2.644 -3.282
H -0.169 -0.855 0.902
C 0.617 1.348 -0.635
H -1.657 -2.611 0.142
O 1.227 0.765 1.653
C 2.151 2.656 0.914
F -2.127 -3.978 -1.954
H 3.245 3.046 2.842
C 2.586 2.433 2.254
C -1.379 -1.777 -0.483
F -3.799 -2.849 -1.229
H 2.409 3.476 0.267
H 0.785 2.103 -1.392
C -2.745 -2.799 -2.046
C 1.326 1.617 0.589
O -1.926 -1.771 -1.759
C 1.997 1.278 2.649

Structure: FC(F)(F)O/C=C\C=C/c1ccco1

21
C9H7F3O2
H 0.621 0.134 0.293
H -2.179 -0.452 1.541
C 1.240 0.208 -3.550
H -1.072 -0.167 3.679
F 1.159 -0.762 4.782
C -0.929 -0.266 -3.455
C -0.438 -0.135 -2.188
C -0.551 -0.071 2.740
C 1.294 0.357 4.069
C -1.067 -0.249 -0.901
F 2.575 0.645 3.972
H -1.948 -0.493 -3.713
O 0.894 0.155 -2.237
O 0.801 0.230 2.823
C 0.168 -0.041 -4.341
F 0.688 1.328 4.755
C -1.123 -0.219 1.544
C -0.436 -0.093 0.279
H 0.160 -0.062 -5.416
H 2.271 0.430 -3.754
H -2.126 -0.477 -0.923

Structure: FC(F)(F)O/C=C\C=C\c1ccco1

13
C5H5ClS2
H 0.013 0.449 2.099
H -2.799 0.698 -0.378
Cl -2.923 -1.523 0.351
H -2.456 0.550 1.355
C -2.245 0.142 0.371
C 0.211 0.306 1.047
C -0.783 0.153 0.119
H 2.431 0.341 1.035
H 2.833 -1.333 -2.189
C 1.510 0.245 0.481
C 1.482 0.042 -0.873
S 2.859 -0.014 -1.958
S -0.134 -0.055 -1.458

Structure: Sc1ccc(CCl)s1